Enthalpies of isomers (calculated, gas phase, 298.15 K)

C7H12N2O (±0.02 eV)

isomer                 enthalpy above the lowest of these (eV)
CC(C)(C)c1c[nH]c(O)n1  0.000
CC(C)(C)c1nc(O)c[nH]1  0.130
CC(C)(C)c1coc(N)n1     0.268
CC(C)c1nc(CO)c[nH]1    0.342
CC(C)c1c[nH]c(CO)n1    0.353
CC(C)(C)c1nc(N)co1     0.442
CC(C)c1coc(CN)n1       0.671
CCc1coc(N(C)C)n1       0.936

C10H15NO (±0.01 eV)

isomer                            enthalpy above the lowest of these (eV)
NC(=O)/C=C/[C@@H]1C[C@H]1C1CCC1   0.000
NC(=O)/C=C/[C@@H]1C[C@@H]1C1CCC1  0.036
NC(=O)/C=C\[C@@H]1C[C@H]1C1CCC1   0.065
NC(=O)/C=C\[C@@H]1C[C@@H]1C1CCC1  0.118

C11H12N2O2 (±0.011 eV)

isomer                                     enthalpy above the lowest of these (eV)
O=[N+]([O-])c1ccc([C@@H]2C[N@@]2C2CC2)cc1  0.000
O=[N+]([O-])c1ccc([C@@H]2C[N@]2C2CC2)cc1   0.152

C14H12N8 (±0.014 eV)

isomer                               enthalpy above the lowest of these (eV)
C(=N\c1ncnc(CNc2ccccc2)n1)/c1cncnn1  0.000
C(=N/c1ncnc(CNc2ccccc2)n1)/c1cncnn1  0.103

C14H19NO (±0.011 eV)

isomer                        enthalpy above the lowest of these (eV)
C=C(C)C/N=C(\Cc1ccc(C)cc1)OC  0.000
C=C(C)C/N=C(/Cc1ccc(C)cc1)OC  0.184

C6H10N2O3 (±0.02 eV)

isomer                    enthalpy above the lowest of these (eV)
COC(=O)N1C[C@@H](N)CC1=O  0.000
CC(=O)NN1C[C@@H](O)CC1=O  0.734
CCCC(=O)O/N=C/C(N)=O      1.434